## Tautomeric equilibria (computed, gas phase, 298.15 K, from a machine-learned potential, ±2 kJ/mol)

tautomer A: tautomer B | ΔH (A to B) (kJ/mol) | ΔG (A to B) (kJ/mol)
CCC=CC(=O)COC: CC=CC=C(O)COC | 28 | 29
CCC=CC(=O)COC: CC=CCC(O)=COC | 34 | 32
CCC=CC(=O)COC: CCC=CC(O)=COC | 22 | 22
CCC=CC(=O)COC: CC=CCC(=O)COC | 5 | 3
CCC=CC(=O)CSC: CC=CCC(=O)CSC | 6 | 5
CCC=CC(=O)CSC: CCC=CC(O)=CSC | 21 | 21
CCC=CC(=O)CSC: CC=CC=C(O)CSC | 28 | 29
CCC=CC(=O)CSC: CC=CCC(O)=CSC | 32 | 31
CCC=CC(=O)C[N+](=O)[O-]: CC=CCC(=O)C=[N+]([O-])O | 20 | 24
CCC=CC(=O)C[N+](=O)[O-]: CCC=CC(O)=C[N+](=O)[O-] | -9 | -4
CCC=CC(=O)C[N+](=O)[O-]: CC=CC=C(O)C[N+](=O)[O-] | 14 | 17
CCC=CC(=O)C[N+](=O)[O-]: CCC=CC(O)=C=[N+]([O-])O | 198 | 195
CCC=CC(=O)Cc1ccccc1: CCC=CC(O)=Cc1ccccc1 | 24 | 24
CCC=CC(=O)Cc1ccccc1: CC=CCC(=O)Cc1ccccc1 | 4 | 4
CCC=CC(=O)Cc1ccccc1: CC=CCC(O)=Cc1ccccc1 | 34 | 35
CCC=CC(=O)Cc1ccccc1: CC=CC=C(O)Cc1ccccc1 | 28 | 28
CCCC(=O)C=CCC(=O)O: CCC=C(O)C=CC=C(O)O | 118 | 117
CCCC(=O)C=CCC(=O)O: CCCC(O)=CC=CC(=O)O | 17 | 19
CCCC(=O)C=CCC(=O)O: CCC=C(O)C=CCC(=O)O | 39 | 38
CCCC(=O)C=CCC(=O)O: CCCC(=O)CC=CC(=O)O | 1 | 1
CCCC(=O)C=CCC(=O)OC: CCC=C(O)CC=CC(=O)OC | 44 | 44
CCCC(=O)C=CCC(=O)OC: CCC=C(O)C=CC=C(O)OC | 119 | 119
CCCC(=O)C=CCC(=O)OC: CCCC(O)=CC=CC(=O)OC | 17 | 18
CCCC(=O)C=CCC(=O)OC: CCCC(=O)CC=CC(=O)OC | 1 | 2
CCCC(=O)C=CCC(N)=O: CCCC(=O)CC=CC(=N)O | 57 | 56
CCCC(=O)C=CCC(N)=O: CCC=C(O)C=CC=C(N)O | 116 | 114
CCCC(=O)C=CCC(N)=O: CCCC(=O)C=CC=C(N)O | 69 | 66
CCCC(=O)C=CCC1CC1: CCC=C(O)C=CCC1CC1 | 41 | 42
CCCC(=O)C=CCC1CC1: CCCC(O)=CC=CC1CC1 | 32 | 33
CCCC(=O)C=CCC1CC1: CCCC(=O)CC=CC1CC1 | 3 | 3
CCCC(=O)C=CCC1CC1: CCC=C(O)CC=CC1CC1 | 48 | 50